## Calculated tautomeric equilibria (gas phase, 298.15 K, ±0.7 kcal/mol)

tautomer A: tautomer B; ΔH (A to B) (kcal/mol); ΔG (A to B) (kcal/mol); B at equilibrium (%)
CN(C)c1cccc(C=CC=[N+]([O-])O)c1: CN(C)c1cccc(C=CC[N+](=O)[O-])c1; -5.5; -5.6; >99